# Electron affinities of radicals, calculated (isolated molecules, 298.15 K, machine-learned potential, ±3 kJ/mol)

radical: anion | electron affinity (kJ/mol)
CSc1cccc(C(=O)[N]CC#N)c1: CSc1cccc(C(=O)[N-]CC#N)c1 | 357
CSc1cccc(C(=O)N[CH]C#N)c1: CSc1cccc(C(=O)N[CH-]C#N)c1 | 180
CSc1cccc(C(=O)[N]CC(=O)O)c1: CSc1cccc(C(=O)[N-]CC(=O)O)c1 | 379
CSc1cccc(C(=O)N[CH]C(=O)O)c1: CSc1cccc(C(=O)N[CH-]C(=O)O)c1 | 190
CSc1cccc(C(=O)NCC([O])=O)c1: CSc1cccc(C(=O)NCC(=O)[O-])c1 | 405
CSc1cccc(C(=O)[N]CC(C)(C)C)c1: CSc1cccc(C(=O)[N-]CC(C)(C)C)c1 | 292
CSc1cccc(C(=O)[N]CC(C)=O)c1: CSc1cccc(C(=O)[N-]CC(C)=O)c1 | 325
CSc1cccc(C(=O)N[CH]C(C)=O)c1: CSc1cccc(C(=O)N[CH-]C(C)=O)c1 | 195
[CH2]C(=O)CNC(=O)c1cccc(SC)c1: [CH2-]C(=O)CNC(=O)c1cccc(SC)c1 | 244
CSc1cccc(C(=O)[N]CC(N)=O)c1: CSc1cccc(C(=O)[N-]CC(N)=O)c1 | 341
CSc1cccc(C(=O)N[CH]C(N)=O)c1: CSc1cccc(C(=O)N[CH-]C(N)=O)c1 | 171
CSc1cccc(C(=O)NCC([NH])=O)c1: CSc1cccc(C(=O)NCC([NH-])=O)c1 | 349
CSc1cccc(C(=O)[N]CC2CC2)c1: CSc1cccc(C(=O)[N-]CC2CC2)c1 | 296
CSc1cccc(C(=O)[N]CC=O)c1: CSc1cccc(C(=O)[N-]CC=O)c1 | 329
CSc1cccc(C(=O)N[CH]C=O)c1: CSc1cccc(C(=O)N[CH-]C=O)c1 | 200
CSc1cccc(C(=O)[N]CF)c1: CSc1cccc(C(=O)[N-]CF)c1 | 324